**Enthalpies of isomers (calculated, isolated molecules, 298.15 K)**

C8H14N2O5S (±3 kJ/mol)

isomer: enthalpy above the lowest of these (kJ/mol)
- NS(=O)(=O)[C@@]12CCNC[C@]1(C(=O)O)OCC2: 0.0
- NC(=O)[C@@H]1CC[C@@H]2OO[C@@H](S(N)(=O)=O)[C@@H]2C1: 195.0
- CCO[C@@]1(SC)O[C@@H](/C=N/O)C[C@@H]1[N+](=O)[O-]: 459.0

C9H18O2 (±0.9 kJ/mol)

- CO[C@@H]1OCCC[C@@H]1C(C)C: 0.0
- CO[C@@H]1OCCC[C@H]1C(C)C: 7.0

C6H11NOSi (±0.8 kJ/mol)

- NC(=O)/C=C(\[SiH3])C1CC1: 0.0
- NC(=O)/C=C(/[SiH3])C1CC1: 12.5

C13H14 (±1 kJ/mol)

- C=C/C=C\c1cccc(CC=C)c1: 9.9
- C=C/C=C/c1cccc(CC=C)c1: 0.0

C14H19N5O4 (±1.4 kJ/mol)

- O=[N+]([O-])/C=C/C=C\C(=N/OCOc1nnc[nH]1)C1CCCCC1: 0.0
- O=[N+]([O-])/C=C/C=C\C(=N\OCOc1nnc[nH]1)C1CCCCC1: 7.7
- O=[N+]([O-])/C=C/C=C/C(=N/OCOc1nnc[nH]1)C1CCCCC1: 12.0
- O=[N+]([O-])/C=C/C=C/C(=N\OCOc1nnc[nH]1)C1CCCCC1: 2.9

C13H19N5S (±1.2 kJ/mol)

- S[C@@H]1C[C@@H](/N=N/c2cncnn2)C[C@@H]2CCCC[C@@H]21: 15.0
- S[C@@H]1C[C@@H](/N=N/c2cncnn2)C[C@H]2CCCC[C@H]21: 0.0

C7H7F5O (±1 kJ/mol)

- C=CO[C@@H](/C=C\C(F)(F)F)C(F)F: 13.1
- C=CO[C@@H](/C=C/C(F)(F)F)C(F)F: 0.0

C13H18 (±1 kJ/mol)

- CC[C@@H]1CC[C@@H]1c1ccc(C)cc1: 7.5
- CC[C@@H]1CC[C@H]1c1ccc(C)cc1: 0.0